Deprotonation enthalpies, computed (isolated molecules, 298.15 K, ±0.6 kcal/mol)

CC(N)(C#N)c1ccccc1:

| ion formed | atom | deprotonation enthalpy (kcal/mol) |
| --- | --- | --- |
| CC([NH-])(C#N)c1ccccc1 | N | 373.0 |

CC(=O)Nc1cnccc1OC(C)=O:

| ion formed | atom | deprotonation enthalpy (kcal/mol) |
| --- | --- | --- |
| CC(=O)[N-]c1cnccc1OC(C)=O | N | 338.4 |
| [CH2-]C(=O)Oc1ccncc1NC(C)=O | C | 345.4 |
| [CH2-]C(=O)Nc1cnccc1OC(C)=O | C | 360.5 |